**Bond strengths (calculated, isolated molecules, 298.15 K, some bonds left out, machine-learned potential, ±1.9 kJ/mol)**

Clc1cc(Br)no1

bond	radicals formed	bond dissociation enthalpy (kJ/mol)
C-Cl	[Cl] + Brc1c[c]on1	414.9
C-Br	Clc1c[c]no1 + [Br]	345.8
C-H	Clc1[c]c(Br)no1 + [H]	517.4

Clc1cc(Cl)on1

bond	radicals formed	bond dissociation enthalpy (kJ/mol)
C-Cl	[Cl] + Clc1c[c]no1	407.8
C-Cl	Clc1c[c]on1 + [Cl]	415.3
C-H	Clc1[c]c(Cl)on1 + [H]	517.7

Fc1cc(C2CC2)no1

bond	radicals formed	bond dissociation enthalpy (kJ/mol)
C-F	[F] + [c]1cc(C2CC2)no1	540.2
C-C	Fc1c[c]no1 + [CH]1CC1	498.0
C-H	Fc1[c]c(C2CC2)no1 + [H]	511.8
C-H	Fc1cc([C]2CC2)no1 + [H]	428.0
C-H	Fc1cc(C2[CH]C2)no1 + [H]	456.3

N#Cc1cc(CO)no1

bond	radicals formed	bond dissociation enthalpy (kJ/mol)
C-C	[C]#N + OCc1c[c]on1	560.6
C-C	N#Cc1c[c]no1 + [CH2]O	443.0
C-O	[CH2]c1cc(C#N)on1 + [OH]	351.6
C-H	N#Cc1[c]c(CO)no1 + [H]	514.3
C-H	N#Cc1cc([CH]O)no1 + [H]	347.9
O-H	N#Cc1cc(C[O])no1 + [H]	445.4

N#Cc1cc(Cl)no1

bond	radicals formed	bond dissociation enthalpy (kJ/mol)
C-C	[C]#N + Clc1c[c]on1	556.5
C-Cl	N#Cc1c[c]no1 + [Cl]	409.0
C-H	N#Cc1[c]c(Cl)no1 + [H]	517.8

N#Cc1cc(Cl)on1

bond	radicals formed	bond dissociation enthalpy (kJ/mol)
C-C	[C]#N + Clc1c[c]no1	550.5
C-Cl	N#Cc1c[c]on1 + [Cl]	416.6
C-H	N#Cc1[c]c(Cl)on1 + [H]	518.9

N#Cc1cc(O)no1

bond	radicals formed	bond dissociation enthalpy (kJ/mol)
C-C	[C]#N + Oc1c[c]on1	559.1
C-O	N#Cc1c[c]no1 + [OH]	494.0
C-H	N#Cc1[c]c(O)no1 + [H]	516.8
O-H	N#Cc1cc([O])no1 + [H]	400.0

NC(=O)c1cc(S)on1

bond	radicals formed	bond dissociation enthalpy (kJ/mol)
C-N	[NH2] + O=[C]c1cc(S)on1	434.6
C-S	NC(=O)c1c[c]on1 + [SH]	392.1
S-H	NC(=O)c1cc([S])on1 + [H]	330.5